## Bond dissociation enthalpy by substituent, computed (isolated molecules, 298.15 K, machine-learned potential, ±0.02 eV)

substituent      molecule                         product                                  bond dissociation enthalpy (eV)
acetyl           CC(=O)c1ccc2c(F)c[nH]c2c1        CC(=O)c1[c]cc2c(F)c[nH]c2c1 + [H]        4.876
methylthio       CSc1ccc2c(F)c[nH]c2c1            CSc1[c]cc2c(F)c[nH]c2c1 + [H]            4.885
H                Fc1c[nH]c2ccccc12                Fc1c[nH]c2cc[c]cc12 + [H]                4.912
trifluoromethyl  Fc1c[nH]c2cc(C(F)(F)F)ccc12      Fc1c[nH]c2cc(C(F)(F)F)[c]cc12 + [H]      4.974
nitro            O=[N+]([O-])c1ccc2c(F)c[nH]c2c1  O=[N+]([O-])c1[c]cc2c(F)c[nH]c2c1 + [H]  5.028

substituent     molecule                            product                                   bond dissociation enthalpy (eV)
trimethylsilyl  C[Si](C)(C)CC(Cl)C1CCC1             C[Si](C)(C)C[CH]C1CCC1 + [Cl]             3.626
carboxy         O=C(O)CC(Cl)C1CCC1                  O=C(O)C[CH]C1CCC1 + [Cl]                  3.693
4-nitrophenyl   O=[N+]([O-])c1ccc(CC(Cl)C2CCC2)cc1  O=[N+]([O-])c1ccc(C[CH]C2CCC2)cc1 + [Cl]  3.694
4-methylphenyl  Cc1ccc(CC(Cl)C2CCC2)cc1             Cc1ccc(C[CH]C2CCC2)cc1 + [Cl]             3.711
H               CC(Cl)C1CCC1                        C[CH]C1CCC1 + [Cl]                        3.718